Reaction energies, computed (gas phase, 298.15 K, ±4 kJ/mol)

reaction	ΔH (kJ/mol)
CC(=O)Oc1cccc(OC(C)=O)c1 + O[N+](=O)[O-] -> CC(=O)Oc1cccc(OC(C)=O)c1[N+](=O)[O-] + O	-99
CC(=O)Oc1cccc(OC(C)=O)c1 + C -> CC + CC(=O)Oc1cccc(OC=O)c1	43
CC(=O)Oc1cccc(OC(C)=O)c1 + ClCl -> CC(=O)Oc1cccc(OC(=O)CCl)c1 + Cl	-95
CC(=O)Oc1cccc(OC(C)=O)c1 + O -> CC(=O)O + CC(=O)Oc1cccc(O)c1	-10
CC(=O)Oc1cccc(OC(C)=O)c1 + ClCl -> CC(=O)Oc1cccc(OC(C)=O)c1Cl + Cl	-115
CC(=O)Oc1cccc(OC(C)=O)c1 + ClCl -> CC(=O)Oc1cc(Cl)cc(OC(C)=O)c1 + Cl	-119
CC(=O)Oc1cccc(OC(C)=O)c1 + O[N+](=O)[O-] -> CC(=O)Oc1ccc([N+](=O)[O-])c(OC(C)=O)c1 + O	-110
Cc1ccc(-c2cc[nH]c(=O)c2)cc1 + ClCl -> O=c1cc(-c2ccc(CCl)cc2)cc[nH]1 + Cl	-113
Cc1ccc(-c2cc[nH]c(=O)c2)cc1 + O[N+](=O)[O-] -> Cc1ccc(-c2cc([N+](=O)[O-])[nH]c(=O)c2)cc1 + O	-116
Cc1ccc(-c2cc[nH]c(=O)c2)cc1 + ClCl -> Cc1ccc(-c2cc[nH]c(=O)c2)c(Cl)c1 + Cl	-116
Cc1ccc(-c2cc[nH]c(=O)c2)cc1 + O[N+](=O)[O-] -> Cc1ccc(-c2cc[nH]c(=O)c2)cc1[N+](=O)[O-] + O	-118
Cc1ccc(-c2cc[nH]c(=O)c2)cc1 + ClCl -> Cc1ccc(-c2cc(=O)[nH]cc2Cl)cc1 + Cl	-98
CSCC(C)CN(C)C + ClCl -> CSCC(CCl)CN(C)C + Cl	-119
CSCC(C)CN(C)C + ClCl -> CSC(Cl)C(C)CN(C)C + Cl	-130
CSCC(C)CN(C)C + C -> CN(C)C + CSCC(C)C	16
CSCC(C)CN(C)C + C -> CC + CSCCCN(C)C	18
CSCC(C)CN(C)C + OO -> CC(CN(C)C)CS(C)=O + O	-224